Calculated forces (meV/Å, ±9) and positions (Å), distorted molecules. Atoms in the order of the SMILES, hydrogens last

# CC(=O)O[C@@H](C)[S@@](C)=O

Energy above the relaxed shape: 2615 meV

19
forces, positions
C 7630 -565 -830 0.086 -2.937 -1.170
C 5433 2062 -356 0.438 -1.523 -0.961
O -3998 -1828 535 1.559 -0.947 -1.185
O -2749 414 727 -0.573 -0.931 -0.399
C 3226 2438 -1649 -0.572 0.433 -0.064
C 4992 3488 2445 -1.972 1.006 0.228
S -489 -2357 2461 0.504 0.566 1.413
C 2089 3312 -1162 1.370 1.955 0.971
O 396 112 -1564 -0.294 0.861 2.671
H -2109 1182 1799 1.019 -3.434 -1.793
H -885 -938 1219 0.022 -3.424 -0.253
H -4701 -667 -2942 -0.608 -2.914 -1.851
H -2573 -959 1793 0.196 0.951 -0.893
H -3058 -545 -2922 -2.410 1.002 -0.664
H 18 -2796 -902 -1.848 2.183 0.541
H -1573 -1009 695 -2.221 0.579 1.153
H -1134 -199 1022 2.052 1.818 0.069
H 4 -264 -249 0.694 2.807 0.800
H -520 -883 -125 2.040 2.347 1.768

Bond to hydrogen, length, relaxed length, force on H away from its neighbour:
C1–H10 1.227 1.083 -2996
C1–H11 1.040 1.087 1568
C1–H12 0.973 1.087 5399
C5–H13 1.243 1.089 -3185
C6–H14 0.994 1.088 3973
C6–H15 1.224 1.088 -2917
C6–H16 1.049 1.086 1397
C8–H17 1.139 1.089 -1464
C8–H18 1.101 1.089 -168
C8–H19 1.113 1.087 -714

# O=C1CCC[C@@H]1B(O)O

Energy above the relaxed shape: 395 meV

18
forces, positions
O 1103 2821 -942 0.635 1.822 -1.245
C 84 -2794 1163 0.083 0.826 -0.941
C -1286 486 -65 -1.125 0.221 -1.560
C 362 -287 466 -1.150 -1.197 -1.041
C 319 796 -322 -0.536 -1.133 0.363
C 1134 -612 -368 0.582 -0.105 0.164
B 135 580 415 1.176 0.664 1.396
O 805 850 1851 1.137 0.056 2.609
O -438 720 -2590 1.718 1.912 1.316
H -173 252 299 -1.105 0.293 -2.653
H 674 -571 -674 -1.991 0.810 -1.129
H -1425 -383 -46 -2.112 -1.617 -0.999
H 493 -48 -205 -0.589 -1.865 -1.679
H -81 -169 -9 -1.254 -0.730 1.079
H -53 -270 83 -0.159 -2.074 0.730
H -1135 761 286 1.497 -0.655 -0.270
H -862 -1176 -1699 1.542 0.628 3.336
H 343 -955 2352 1.589 2.270 0.352

Bond to hydrogen, length, relaxed length, force on H away from its neighbour:
C3–H10 1.096 1.087 -285
C3–H11 1.133 1.093 -1069
C4–H12 1.051 1.089 1456
C4–H13 1.081 1.092 407
C5–H14 1.091 1.093 -15
C5–H15 1.078 1.086 245
C6–H16 1.152 1.099 -1372
O8–H17 1.010 0.960 -2235
O9–H18 1.036 0.969 -2560

# C#C/C=C\C(=C)C

Energy above the relaxed shape: 1612 meV

15
forces, positions
C 9992 -910 -6834 -2.821 1.237 0.436
C -8080 1213 4823 -1.694 1.119 -0.258
C -1056 -614 -220 -0.633 1.126 -1.163
C 2189 3162 -3557 0.419 0.305 -1.023
C 626 -2463 -291 0.957 -0.435 0.018
C -2060 197 3187 2.157 -1.060 -0.187
C 1555 -199 4107 0.024 -0.757 1.108
H -3076 222 2594 -3.572 1.306 1.067
H 463 -110 378 -0.833 1.666 -2.094
H -600 -752 428 1.166 0.545 -1.824
H 292 -244 -258 2.487 -1.650 0.661
H 1079 458 -1776 2.814 -0.887 -0.957
H -1220 1427 -1628 0.566 -1.486 1.887
H 165 428 43 -0.906 -1.236 0.790
H -267 -1815 -998 -0.144 0.227 1.710

Bond to hydrogen, length, relaxed length, force on H away from its neighbour:
C1–H8 0.983 1.062 4029
C3–H9 1.095 1.082 -460
C4–H10 1.121 1.084 -866
C6–H11 1.084 1.080 20
C6–H12 1.027 1.082 2099
C7–H13 1.197 1.088 -2482
C7–H14 1.093 1.089 -340
C7–H15 1.166 1.090 -2009